## Torsional energies of CC[C@@H]1COC(=O)[C@@H]1c1ccc(C)cc1 (calculated, isolated molecules, the rest relaxed at each angle, atoms numbered as in the SMILES, hydrogens last, from a machine-learned potential, ±0.4 kJ/mol)

C1-C2-C3-C4 angle (degrees)  energy (kJ/mol)
-150                         6
-120                         12
-90                          3
-60                          1
-30                          12
0                            20
30                           10
60                           3
90                           19
120                          31
150                          23
180                          8